Computed reaction energies (isolated molecules, 298.15 K, machine-learned potential, ±3 kJ/mol)

reaction,type,reaction enthalpy (kJ/mol),ΔG (kJ/mol),log10 K
CC(C)(C)C1CCCC(F)O1 + ClCl (chlorine) → CC(C)(C)C1(Cl)CCCC(F)O1 + Cl (hydrogen chloride),chlorination of a saturated carbon,-129.9,-125.4,22.0